**Computed bond lengths and angles (isolated molecules, atoms numbered as in the SMILES, hydrogens last)**

**OB(O)[C@@H]1C[C@H](F)C[C@H]1C(F)F**

bond     length (Å)
O1-B2    1.358
B2-O3    1.362
B2-C4    1.590
C4-C5    1.545
C5-C6    1.512
C6-F7    1.410
C6-C8    1.511
C8-C9    1.537
C9-C10   1.504
C10-F11  1.364
C10-F12  1.362
C9-C4    1.564

angle      value (degrees)
O1-B2-O3   115.6
O1-B2-C4   122.8
O3-B2-C4   121.5
B2-C4-C5   115.5
B2-C4-C9   109.5
C5-C4-C9   104.7
C4-C5-C6   105.1
C5-C6-F7   108.3
C5-C6-C8   104.3
F7-C6-C8   108.3
C6-C8-C9   103.9
C8-C9-C10  112.4
C8-C9-C4   106.2
C10-C9-C4  112.1

**OB(O)[C@@H]1C[C@@H](Nc2nnc[nH]2)CC[C@H]1Cl**

bond      length (Å)
O1-B2     1.361
B2-O3     1.365
B2-C4     1.581
C4-C5     1.540
C5-C6     1.527
C6-N7     1.469
N7-C8     1.379
C8:N9     1.307
N9:N10    1.394
N10:C11   1.298
C11:N12   1.370
C6-C13    1.523
C13-C14   1.528
C14-C15   1.517
C15-Cl16  1.802
C15-C4    1.523
N12:C8    1.365

angle      value (degrees)
O1-B2-O3   118.1
O1-B2-C4   117.7
O3-B2-C4   124.1
B2-C4-C5   109.5
B2-C4-C15  111.8
C5-C4-C15  109.2
C4-C5-C6   112.6
C5-C6-N7   110.6
C5-C6-C13  110.0
N7-C6-C13  108.4
C6-N7-C8   116.9
N7-C8-N9   127.0
N7-C8-N12  122.3
N9-C8-N12  110.6

**OB(O)[C@@H]1C[C@H](Nc2nnc[nH]2)CC[C@@H]1Cl**

bond      length (Å)
O1-B2     1.362
B2-O3     1.366
B2-C4     1.581
C4-C5     1.528
C5-C6     1.520
C6-N7     1.466
N7-C8     1.381
C8:N9     1.306
N9:N10    1.392
N10:C11   1.299
C11:N12   1.370
C6-C13    1.526
C13-C14   1.524
C14-C15   1.519
C15-Cl16  1.812
C15-C4    1.528
N12:C8    1.364

angle      value (degrees)
O1-B2-O3   124.6
O1-B2-C4   118.7
O3-B2-C4   116.7
B2-C4-C5   114.1
B2-C4-C15  110.8
C5-C4-C15  111.8
C4-C5-C6   111.7
C5-C6-N7   108.8
C5-C6-C13  110.7
N7-C6-C13  113.2
C6-N7-C8   117.1
N7-C8-N9   126.4
N7-C8-N12  123.0
N9-C8-N12  110.6